Stick-man of single atoms of O and Si, Si9O10, calculated

Start (Å):
O (1.54, 0.00, -0.05); Si (0.81, 1.28, 0.03); O (-0.81, 1.52, -0.01); Si (-1.48, 0.01, -0.00); O (-0.72, -1.42, 0.12); Si (0.82, -1.48, 0.01); O (0.02, -3.11, -0.00); Si (0.01, -4.77, 0.04); O (0.01, -6.38, -0.10); Si (-3.73, -0.31, -0.05); O (-2.56, -1.32, 0.10); Si (2.49, -2.37, -0.07); O (3.73, -1.78, -0.02); Si (-2.76, -10.81, 0.10); O (-1.86, -9.62, 0.04); Si (-1.16, -8.25, -0.01); O (1.12, -8.30, 0.10); Si (1.98, -9.60, -0.04); O (2.71, -10.89, 0.05)

Relaxed: Si9O10
Energy released: 26.1 eV, ±2%

Relaxed positions (Å):
O (0.38, -1.30, -0.02); Si (-0.16, 0.24, 0.30); O (-1.78, -0.01, 0.49); Si (-2.83, -1.25, 0.40); O (-1.91, -2.59, 0.16); Si (-0.32, -2.77, -0.06); O (-0.04, -3.47, -1.51); Si (0.60, -4.84, -2.11); O (0.66, -5.23, -3.57); Si (-5.04, -1.22, 0.83); O (-3.70, -1.40, 1.83); Si (0.69, -4.35, 1.38); O (0.87, -4.32, 2.90); Si (1.12, -9.00, 0.02); O (0.60, -7.42, -0.03); Si (1.37, -6.00, -0.19); O (2.98, -6.25, -0.26); Si (3.92, -7.62, -0.23); O (2.76, -8.81, -0.10)

Heated to 2200 K, 1.5 ps at each temperature: Si8O9 and SiO (silicon monoxide)